Bond dissociation enthalpy by substituent, calculated (gas phase, 298.15 K, from a machine-learned potential, ±2 kJ/mol)

substituent: molecule | product | bond dissociation enthalpy (kJ/mol)
vinyl: C=CC1CCNCC1 | C=C[C]1CCNCC1 + [H] | 350.6
formyl: O=CC1CCNCC1 | O=C[C]1CCNCC1 + [H] | 362.3
ethynyl: C#CC1CCNCC1 | C#C[C]1CCNCC1 + [H] | 363.8
acetyl: CC(=O)C1CCNCC1 | CC(=O)[C]1CCNCC1 + [H] | 368.1
phenyl: c1ccc(C2CCNCC2)cc1 | c1ccc([C]2CCNCC2)cc1 + [H] | 370.3
carboxy: O=C(O)C1CCNCC1 | O=C(O)[C]1CCNCC1 + [H] | 376.7
cyano: N#CC1CCNCC1 | N#C[C]1CCNCC1 + [H] | 378.7
methoxycarbonyl: COC(=O)C1CCNCC1 | COC(=O)[C]1CCNCC1 + [H] | 380.1
amino: NC1CCNCC1 | N[C]1CCNCC1 + [H] | 380.1
carbamoyl: NC(=O)C1CCNCC1 | NC(=O)[C]1CCNCC1 + [H] | 384.2
dimethylamino: CN(C)C1CCNCC1 | CN(C)[C]1CCNCC1 + [H] | 384.3
methylthio: CSC1CCNCC1 | CS[C]1CCNCC1 + [H] | 385.3
mercapto: SC1CCNCC1 | S[C]1CCNCC1 + [H] | 390.9
nitro: O=[N+]([O-])C1CCNCC1 | O=[N+]([O-])[C]1CCNCC1 + [H] | 392.1
hydroxy: OC1CCNCC1 | O[C]1CCNCC1 + [H] | 394.0
methoxy: COC1CCNCC1 | CO[C]1CCNCC1 + [H] | 395.9
acetamido: CC(=O)NC1CCNCC1 | CC(=O)N[C]1CCNCC1 + [H] | 398.7
cyclopropyl: C1CC(C2CC2)CCN1 | C1C[C](C2CC2)CCN1 + [H] | 403.2
chloro: ClC1CCNCC1 | Cl[C]1CCNCC1 + [H] | 403.8
tert-butyl: CC(C)(C)C1CCNCC1 | CC(C)(C)[C]1CCNCC1 + [H] | 404.9
isopropyl: CC(C)C1CCNCC1 | CC(C)[C]1CCNCC1 + [H] | 406.6
methylsulfonyl: CS(=O)(=O)C1CCNCC1 | CS(=O)(=O)[C]1CCNCC1 + [H] | 406.7
methyl: CC1CCNCC1 | C[C]1CCNCC1 + [H] | 407.0
hydroxymethyl: OCC1CCNCC1 | OC[C]1CCNCC1 + [H] | 408.3
bromo: BrC1CCNCC1 | Br[C]1CCNCC1 + [H] | 408.5
aminomethyl: NCC1CCNCC1 | NC[C]1CCNCC1 + [H] | 408.7
ethyl: CCC1CCNCC1 | CC[C]1CCNCC1 + [H] | 408.7
benzyl: c1ccc(CC2CCNCC2)cc1 | c1ccc(C[C]2CCNCC2)cc1 + [H] | 408.7
fluoro: FC1CCNCC1 | F[C]1CCNCC1 + [H] | 411.2
H: C1CCNCC1 (piperidine) | [CH]1CCNCC1 + [H] | 414.5
acetoxy: CC(=O)OC1CCNCC1 | CC(=O)O[C]1CCNCC1 + [H] | 416.3
trifluoromethyl: FC(F)(F)C1CCNCC1 | FC(F)(F)[C]1CCNCC1 + [H] | 416.7

silyl: CS(=O)(=O)C1=CCCC1[SiH3] | CS(=O)(=O)C1=C[CH]CC1[SiH3] + [H] | 346.0
4-pyridyl: CS(=O)(=O)C1=CCCC1c1ccncc1 | CS(=O)(=O)C1=C[CH]CC1c1ccncc1 + [H] | 348.1
H: CS(=O)(=O)C1=CCCC1 | CS(=O)(=O)C1=C[CH]CC1 + [H] | 348.8
acetamido: CC(=O)NC1CCC=C1S(C)(=O)=O | CC(=O)NC1C[CH]C=C1S(C)(=O)=O + [H] | 349.4
2-thienyl: CS(=O)(=O)C1=CCCC1c1cccs1 | CS(=O)(=O)C1=C[CH]CC1c1cccs1 + [H] | 350.2
propargyl: C#CCC1CCC=C1S(C)(=O)=O | C#CCC1C[CH]C=C1S(C)(=O)=O + [H] | 350.3
mercapto: CS(=O)(=O)C1=CCCC1S | CS(=O)(=O)C1=C[CH]CC1S + [H] | 350.9
bromo: CS(=O)(=O)C1=CCCC1Br | CS(=O)(=O)C1=C[CH]CC1Br + [H] | 352.9

fluoro: O=C(NCC1CC1)OCF | O=C(N[CH]C1CC1)OCF + [H] | 382.6
methyl: CCOC(=O)NCC1CC1 | CCOC(=O)N[CH]C1CC1 + [H] | 388.2
methylthio: CSCOC(=O)NCC1CC1 | CSCOC(=O)N[CH]C1CC1 + [H] | 388.2
vinyl: C=CCOC(=O)NCC1CC1 | C=CCOC(=O)N[CH]C1CC1 + [H] | 388.3
cyclopropyl: O=C(NCC1CC1)OCC1CC1 | O=C(N[CH]C1CC1)OCC1CC1 + [H] | 388.4
isopropyl: CC(C)COC(=O)NCC1CC1 | CC(C)COC(=O)N[CH]C1CC1 + [H] | 388.4
amino: NCOC(=O)NCC1CC1 | NCOC(=O)N[CH]C1CC1 + [H] | 388.8
chloro: O=C(NCC1CC1)OCCl | O=C(N[CH]C1CC1)OCCl + [H] | 388.8
H: COC(=O)NCC1CC1 | COC(=O)N[CH]C1CC1 + [H] | 388.9
hydroxy: O=C(NCC1CC1)OCO | O=C(N[CH]C1CC1)OCO + [H] | 389.3
hydroxymethyl: O=C(NCC1CC1)OCCO | O=C(N[CH]C1CC1)OCCO + [H] | 389.5
ethynyl: C#CCOC(=O)NCC1CC1 | C#CCOC(=O)N[CH]C1CC1 + [H] | 389.5
ethyl: CCCOC(=O)NCC1CC1 | CCCOC(=O)N[CH]C1CC1 + [H] | 389.5
acetamido: CC(=O)NCOC(=O)NCC1CC1 | CC(=O)NCOC(=O)N[CH]C1CC1 + [H] | 389.7
aminomethyl: NCCOC(=O)NCC1CC1 | NCCOC(=O)N[CH]C1CC1 + [H] | 389.8
carbamoyl: NC(=O)COC(=O)NCC1CC1 | NC(=O)COC(=O)N[CH]C1CC1 + [H] | 390.3
acetyl: CC(=O)COC(=O)NCC1CC1 | CC(=O)COC(=O)N[CH]C1CC1 + [H] | 390.5
formyl: O=CCOC(=O)NCC1CC1 | O=CCOC(=O)N[CH]C1CC1 + [H] | 390.6
tert-butyl: CC(C)(C)COC(=O)NCC1CC1 | CC(C)(C)COC(=O)N[CH]C1CC1 + [H] | 390.7
carboxy: O=C(O)COC(=O)NCC1CC1 | O=C(O)COC(=O)N[CH]C1CC1 + [H] | 390.8
cyano: N#CCOC(=O)NCC1CC1 | N#CCOC(=O)N[CH]C1CC1 + [H] | 391.2
trifluoromethyl: O=C(NCC1CC1)OCC(F)(F)F | O=C(N[CH]C1CC1)OCC(F)(F)F + [H] | 391.4
benzyl: O=C(NCC1CC1)OCCc1ccccc1 | O=C(N[CH]C1CC1)OCCc1ccccc1 + [H] | 391.6
methoxycarbonyl: COC(=O)COC(=O)NCC1CC1 | COC(=O)COC(=O)N[CH]C1CC1 + [H] | 391.7
dimethylamino: CN(C)COC(=O)NCC1CC1 | CN(C)COC(=O)N[CH]C1CC1 + [H] | 391.7
methylsulfonyl: CS(=O)(=O)COC(=O)NCC1CC1 | CS(=O)(=O)COC(=O)N[CH]C1CC1 + [H] | 392.8
phenyl: O=C(NCC1CC1)OCc1ccccc1 | O=C(N[CH]C1CC1)OCc1ccccc1 + [H] | 392.8
nitro: O=C(NCC1CC1)OC[N+](=O)[O-] | O=C(N[CH]C1CC1)OC[N+](=O)[O-] + [H] | 393.7
methoxy: COCOC(=O)NCC1CC1 | COCOC(=O)N[CH]C1CC1 + [H] | 393.8
acetoxy: CC(=O)OCOC(=O)NCC1CC1 | CC(=O)OCOC(=O)N[CH]C1CC1 + [H] | 396.7
bromo: O=C(NCC1CC1)OCBr | O=C(N[CH]C1CC1)OCBr + [H] | 396.8